Conformers (computed, gas phase, atoms numbered as in the SMILES, hydrogens last, ±0.004 eV)

CC#CCSC(=O)CC(F)(F)F:

conformer: shape, relative energy (eV)
- 1: C3-C4-S5-C6 -178°; C4-S5-C6-O7 -1°; S5-C6-C8-C9 -106°; C6-C8-C9-F10 59°, 0.000
- 2: C3-C4-S5-C6 174°; C4-S5-C6-O7 -1°; S5-C6-C8-C9 -111°; C6-C8-C9-F10 176°, 0.001
- 3: C3-C4-S5-C6 -81°; C4-S5-C6-O7 -4°; S5-C6-C8-C9 -102°; C6-C8-C9-F10 61°, 0.011
- 4: C3-C4-S5-C6 83°; C4-S5-C6-O7 3°; S5-C6-C8-C9 -119°; C6-C8-C9-F10 -66°, 0.011
- 5: C3-C4-S5-C6 -180°; C4-S5-C6-O7 0°; S5-C6-C8-C9 179°; C6-C8-C9-F10 -180°, 0.017

19
CC#CCSC(=O)CC(F)(F)F conformer 1, 0.000 eV
C -2.190 1.991 -3.803
C -1.475 1.754 -2.553
C -0.890 1.568 -1.516
C -0.186 1.322 -0.267
S 0.411 -0.394 -0.248
C 1.144 -0.377 1.351
O 1.166 0.590 2.070
C 1.763 -1.708 1.746
C 0.932 -2.430 2.780
F -0.307 -2.667 2.337
F 0.830 -1.744 3.915
F 1.486 -3.613 3.071
H -1.912 2.954 -4.227
H -1.955 1.217 -4.531
H -3.265 1.988 -3.636
H 0.674 1.978 -0.152
H -0.834 1.458 0.596
H 1.865 -2.369 0.887
H 2.742 -1.518 2.180

19
CC#CCSC(=O)CC(F)(F)F conformer 2, 0.001 eV
C -1.793 -4.486 0.468
C -0.958 -3.289 0.475
C -0.262 -2.305 0.489
C 0.558 -1.104 0.505
S -0.455 0.316 -0.003
C 0.732 1.582 0.288
O 1.841 1.379 0.715
C 0.216 2.973 -0.039
C 0.904 3.559 -1.249
F 0.369 4.747 -1.553
F 2.207 3.743 -1.055
F 0.762 2.772 -2.321
H -2.290 -4.601 -0.493
H -1.190 -5.373 0.648
H -2.555 -4.427 1.242
H 1.399 -1.181 -0.181
H 0.949 -0.893 1.498
H -0.852 2.962 -0.243
H 0.419 3.625 0.808

19
CC#CCSC(=O)CC(F)(F)F conformer 3, 0.011 eV
C 3.723 -0.293 0.457
C 2.402 -0.597 0.997
C 1.308 -0.840 1.441
C -0.025 -1.121 1.946
S -1.240 -1.349 0.616
C -1.564 0.349 0.261
O -1.096 1.272 0.877
C -2.517 0.542 -0.906
C -1.787 0.920 -2.174
F -0.928 -0.031 -2.552
F -1.102 2.053 -2.044
F -2.661 1.088 -3.174
H 3.647 -0.009 -0.591
H 4.379 -1.157 0.531
H 4.179 0.532 1.000
H -0.049 -2.045 2.521
H -0.389 -0.305 2.568
H -3.082 -0.365 -1.112
H -3.198 1.354 -0.662

19
CC#CCSC(=O)CC(F)(F)F conformer 4, 0.011 eV
C -2.496 1.888 -2.826
C -2.106 1.590 -1.452
C -1.775 1.347 -0.318
C -1.361 1.029 1.039
S -0.814 -0.692 1.215
C 0.848 -0.504 0.650
O 1.343 0.548 0.337
C 1.595 -1.824 0.580
C 2.804 -1.845 1.484
F 3.745 -0.986 1.103
F 3.352 -3.067 1.488
F 2.474 -1.552 2.746
H -1.800 2.591 -3.278
H -2.501 0.979 -3.425
H -3.493 2.322 -2.859
H -0.528 1.656 1.352
H -2.181 1.148 1.744
H 0.955 -2.657 0.865
H 1.937 -1.970 -0.443

COC(=O)COC(=O)CC(=O)O:

- 1: C1-O2-C3-O4 0°; O2-C3-C5-O6 176°; C3-C5-O6-C7 -73°; C5-O6-C7-O8 -6°; O6-C7-C9-C10 172°, 0.000
- 2: C1-O2-C3-O4 -1°; O2-C3-C5-O6 -175°; C3-C5-O6-C7 72°; C5-O6-C7-O8 7°; O6-C7-C9-C10 -166°, 0.001
- 3: C1-O2-C3-O4 0°; O2-C3-C5-O6 175°; C3-C5-O6-C7 -73°; C5-O6-C7-O8 -4°; O6-C7-C9-C10 51°, 0.003
- 4: C1-O2-C3-O4 -3°; O2-C3-C5-O6 -12°; C3-C5-O6-C7 -69°; C5-O6-C7-O8 -3°; O6-C7-C9-C10 -179°; hydrogen bond O12-H···O8 1.75 Å, 0.008
- 5: C1-O2-C3-O4 -6°; O2-C3-C5-O6 -16°; C3-C5-O6-C7 -68°; C5-O6-C7-O8 -3°; O6-C7-C9-C10 -97°, 0.039

C=C[C@H](C=O)/C=C/S(C)(=O)=O:

- 1: C1-C2-C3-C4 -112°; C2-C3-C4-O5 -116°; C2-C3-C6-C7 -13°; C6-C7-S8-C9 -107°, 0.000
- 2: C1-C2-C3-C4 -106°; C2-C3-C4-O5 -122°; C2-C3-C6-C7 -122°; C6-C7-S8-C9 108°, 0.011
- 3: C1-C2-C3-C4 120°; C2-C3-C4-O5 102°; C2-C3-C6-C7 -119°; C6-C7-S8-C9 -114°, 0.036
- 4: C1-C2-C3-C4 118°; C2-C3-C4-O5 -128°; C2-C3-C6-C7 93°; C6-C7-S8-C9 -118°, 0.050

C=C[C@H](C=O)/C=C\S(C)(=O)=O:

- 1: C1-C2-C3-C4 -104°; C2-C3-C4-O5 -108°; C2-C3-C6-C7 -176°; C6-C7-S8-C9 -105°, 0.000
- 2: C1-C2-C3-C4 -114°; C2-C3-C4-O5 -113°; C2-C3-C6-C7 -85°; C6-C7-S8-C9 97°, 0.022
- 3: C1-C2-C3-C4 26°; C2-C3-C4-O5 -119°; C2-C3-C6-C7 -88°; C6-C7-S8-C9 -111°, 0.039
- 4: C1-C2-C3-C4 26°; C2-C3-C4-O5 -117°; C2-C3-C6-C7 -169°; C6-C7-S8-C9 -106°, 0.041
- 5: C1-C2-C3-C4 -119°; C2-C3-C4-O5 -120°; C2-C3-C6-C7 -100°; C6-C7-S8-C9 -111°, 0.044

NC[C@]12CC[C@@H]1N(C(F)(F)F)CN2:

- 1: H14-N1-C2-C3 -71°; N1-C2-C3-C4 170°; C6-N7-C8-F9 -67°, 0.000
- 2: H14-N1-C2-C3 -171°; N1-C2-C3-C4 -91°; C6-N7-C8-F9 -65°, 0.001
- 3: H14-N1-C2-C3 179°; N1-C2-C3-C4 -79°; C6-N7-C8-F9 56°, 0.011
- 4: H14-N1-C2-C3 53°; N1-C2-C3-C4 -82°; C6-N7-C8-F9 174°, 0.093
- 5: H14-N1-C2-C3 69°; N1-C2-C3-C4 163°; C6-N7-C8-F9 173°, 0.103

CCCC(=C=O)c1ccc(C(F)(F)F)cc1:

- 1: C1-C2-C3-C4 64°; C2-C3-C4-C5 -108°; C3-C4-C7-C8 -171°; C9-C10-C11-F12 -87°, 0.000
- 2: C1-C2-C3-C4 65°; C2-C3-C4-C5 -109°; C3-C4-C7-C8 -171°; C9-C10-C11-F12 107°, 0.002
- 3: C1-C2-C3-C4 -175°; C2-C3-C4-C5 -108°; C3-C4-C7-C8 8°; C9-C10-C11-F12 -19°, 0.006
- 4: C1-C2-C3-C4 -70°; C2-C3-C4-C5 -9°; C3-C4-C7-C8 4°; C9-C10-C11-F12 144°, 0.024